Tautomeric equilibria (calculated, isolated molecules, 298.15 K, from a machine-learned potential, ±0.5 kcal/mol):

{"tautomer_a": "CCN(C=O)CC=O", "tautomer_b": "CCN(C=O)C=CO", "delta_h_a_to_b_kcal_per_mol": 2.0, "delta_g_a_to_b_kcal_per_mol": 3.1, "b_at_equilibrium": "<1"}
{"tautomer_a": "O=[N+]([O-])NC(=S)NC1CO1", "tautomer_b": "O=[N+]([O-])N=C(S)NC1CO1", "delta_h_a_to_b_kcal_per_mol": 6.9, "delta_g_a_to_b_kcal_per_mol": 7.0, "b_at_equilibrium": "<1"}
{"tautomer_a": "O=[N+]([O-])NC(=S)NC1CO1", "tautomer_b": "O=[N+]([O-])NC(S)=NC1CO1", "delta_h_a_to_b_kcal_per_mol": 13.1, "delta_g_a_to_b_kcal_per_mol": 12.8, "b_at_equilibrium": "<1"}
{"tautomer_a": "N=C(O)CCCO", "tautomer_b": "NC(=O)CCCO", "delta_h_a_to_b_kcal_per_mol": -12.8, "delta_g_a_to_b_kcal_per_mol": -13.1, "b_at_equilibrium": ">99"}
{"tautomer_a": "N=C(O)CCCO", "tautomer_b": "NC(O)=CCCO", "delta_h_a_to_b_kcal_per_mol": 9.8, "delta_g_a_to_b_kcal_per_mol": 9.6, "b_at_equilibrium": "<1"}
{"tautomer_a": "C#Cc1cccc2cc(S)[nH]c12", "tautomer_b": "C#Cc1cccc2c1NC(=S)C2", "delta_h_a_to_b_kcal_per_mol": -1.9, "delta_g_a_to_b_kcal_per_mol": -1.4, "b_at_equilibrium": 91}
{"tautomer_a": "C#Cc1cccc2cc(S)[nH]c12", "tautomer_b": "C#Cc1cccc2c1N=C(S)C2", "delta_h_a_to_b_kcal_per_mol": 7.3, "delta_g_a_to_b_kcal_per_mol": 7.6, "b_at_equilibrium": "<1"}